Distorted molecules, calculated positions (Å), displacements from the relaxed shape (Å), forces (eV/Å, ±0.009) and work on the way back, half of force times distance (eV). Atoms in the order of the SMILES, hydrogens last

**O=C(Cc1cccs1)[C@H](O)[C@H]1CO1**

atom x y z dx dy dz Fx Fy Fz work
O1 0.031 -2.932 -0.186 -0.040 -0.027 0.032 0.406 -1.990 -0.319 -0.014
C2 -0.103 -1.785 0.079 -0.036 -0.052 0.019 0.862 2.936 0.431 0.088
C3 -1.348 -1.023 -0.185 0.000 -0.046 0.028 -0.402 2.842 0.208 0.062
C4 -1.160 0.106 -1.276 -0.025 -0.004 -0.052 0.105 -1.300 2.943 0.075
C5 -1.052 1.446 -1.057 0.004 -0.011 -0.051 -0.545 1.073 4.632 0.125
C6 -0.775 2.239 -2.127 0.022 0.045 0.067 -0.043 -1.781 -3.411 0.155
C7 -0.696 1.402 -3.243 -0.020 0.013 0.047 0.900 1.095 -1.396 0.035
S8 -0.824 -0.243 -2.856 0.055 0.019 0.030 -0.124 -0.317 -1.629 0.031
C9 1.077 -0.965 0.709 -0.017 0.019 0.005 -0.981 0.443 -0.894 -0.010
O10 2.179 -1.775 0.773 -0.040 0.037 0.001 0.835 -2.103 -0.467 0.056
C11 0.656 -0.524 2.091 -0.065 0.011 -0.007 1.856 0.035 0.645 0.062
C12 1.208 0.768 2.673 -0.015 0.039 0.050 -0.364 -2.437 0.445 0.034
O13 -0.122 0.602 2.204 0.015 -0.003 0.021 -1.202 1.245 0.163 0.009
H14 -2.061 -1.713 -0.542 0.030 -0.013 0.005 -1.057 -0.728 -0.191 0.012
H15 -1.704 -0.497 0.777 -0.016 0.015 0.064 0.473 -0.843 -1.490 0.058
H16 -1.125 1.918 -0.029 0.043 0.028 -0.006 -0.100 -0.992 -1.173 0.013
H17 -0.721 3.279 -2.249 -0.012 0.011 -0.015 0.091 1.126 0.378 -0.003
H18 -0.477 1.678 -4.296 0.012 0.002 0.015 -0.247 -0.190 1.008 -0.006
H19 1.291 -0.024 0.109 -0.008 0.070 0.009 -0.420 -1.066 0.394 0.034
H20 1.968 -2.679 0.365 0.034 -0.010 -0.057 0.054 1.916 0.789 0.031
H21 0.480 -1.343 2.780 -0.009 -0.009 -0.014 -0.269 -0.005 0.130 0.000
H22 1.380 0.809 3.758 0.037 -0.047 0.068 -0.364 0.167 -0.618 0.032
H23 1.870 1.276 2.032 0.021 -0.067 0.043 0.537 0.876 -0.575 0.036

Sum of the work: 0.914 eV. Energy above the relaxed shape: 0.927 eV

**O[C@H](Cc1ccccc1)c1ccccc1**

atom x y z dx dy dz Fx Fy Fz work
O1 0.795 1.566 2.762 0.059 -0.037 0.034 -0.682 0.416 -1.351 0.051
C2 0.281 0.705 1.689 0.049 0.023 -0.081 -1.885 -3.626 5.500 0.311
C3 1.511 -0.140 1.374 0.082 0.029 0.031 -2.580 2.237 -4.758 0.147
C4 1.097 -1.224 0.370 0.067 0.059 -0.049 0.636 2.624 6.242 0.054
C5 1.103 -1.098 -0.883 0.005 0.029 0.083 0.503 -1.449 -8.109 0.356
C6 0.702 -2.332 -1.677 0.030 -0.192 0.140 10.618 23.990 -8.099 2.711
C7 0.108 -3.250 -1.425 -0.060 0.076 -0.131 -9.425 -21.313 9.810 1.170
C8 0.114 -3.615 0.092 0.018 -0.122 0.007 0.159 6.189 -0.581 0.378
C9 0.451 -2.304 0.902 -0.075 0.174 -0.030 -1.645 -9.236 1.986 0.772
C10 -0.457 1.363 0.597 -0.045 -0.011 0.002 5.422 2.672 1.388 0.135
C11 -1.538 0.887 0.011 0.026 0.036 -0.002 -1.862 5.555 -5.696 -0.081
C12 -2.237 1.559 -1.159 -0.109 0.104 -0.053 1.900 -3.563 2.165 0.346
C13 -1.484 2.619 -1.680 0.061 0.024 -0.031 -2.475 0.996 -2.504 0.025
C14 -0.343 3.119 -1.074 0.054 -0.007 -0.004 3.219 0.108 3.290 -0.080
C15 0.314 2.475 0.173 0.145 -0.043 0.128 -19.403 -7.819 -12.585 2.044
H16 0.042 2.120 2.984 0.015 -0.089 0.029 0.145 0.187 0.285 0.003
H17 -0.482 -0.028 2.380 0.027 -0.050 0.146 1.511 1.460 -2.256 0.181
H18 1.838 -0.592 2.184 -0.049 -0.024 -0.066 1.546 -1.789 4.052 0.150
H19 2.198 0.651 1.057 0.041 0.162 0.192 0.474 -0.727 -0.523 0.099
H20 1.443 -0.258 -1.568 -0.034 -0.057 -0.192 -0.246 -0.970 1.583 0.120
H21 0.732 -1.818 -2.692 0.000 0.185 0.196 0.208 -1.927 0.274 0.151
H22 -0.039 -4.156 -1.983 0.125 -0.042 -0.028 -0.682 0.264 -0.960 0.035
H23 -0.255 -4.570 0.485 0.034 -0.156 -0.015 0.120 0.728 0.103 0.056
H24 0.386 -2.619 2.043 -0.088 -0.004 0.038 0.370 1.525 -2.246 0.062
H25 -1.859 0.090 0.420 0.154 0.131 -0.011 -2.941 -5.707 2.437 0.614
H26 -3.097 0.879 -1.615 -0.076 -0.160 -0.064 1.801 2.289 0.718 0.275
H27 -1.938 3.140 -2.647 0.046 0.071 -0.132 1.271 -0.953 2.142 0.146
H28 0.202 4.067 -1.381 0.144 0.054 0.105 -1.079 -1.364 -0.144 0.122
H29 0.950 2.906 0.485 -0.110 -0.022 -0.015 15.002 9.203 7.836 0.985

Sum of the work: 11.337 eV. Energy above the relaxed shape: 10.659 eV

**N#Cc1ccc(CN(C=O)CBr)cc1**

atom x y z dx dy dz Fx Fy Fz work
N1 -3.819 2.410 -3.039 0.000 0.000 0.000 -0.001 -0.003 0.004 0.000
C2 -3.116 1.876 -2.290 0.000 0.000 0.000 -0.003 -0.004 0.001 0.000
C3 -2.240 1.214 -1.367 0.000 0.000 0.000 -0.016 0.037 -0.001 0.000
C4 -1.749 1.903 -0.259 0.000 0.000 0.000 0.041 0.000 -0.098 0.000
C5 -0.897 1.255 0.627 0.000 0.000 0.000 0.039 0.042 -0.019 0.000
C6 -0.531 -0.071 0.419 0.000 0.000 0.000 -1.695 0.230 0.403 0.000
C7 0.408 -0.770 1.364 0.000 0.000 0.000 -4.723 3.383 2.420 0.000
N8 1.541 -0.651 0.737 -0.154 0.382 0.002 4.365 -14.193 -1.853 3.049
C9 2.209 -2.305 0.730 0.000 0.000 0.000 -1.872 0.130 1.012 0.000
O10 1.613 -3.288 1.101 0.000 0.000 0.000 0.790 2.371 -0.739 0.000
C11 2.505 0.060 0.368 0.000 0.000 0.000 1.458 6.258 -1.795 0.000
Br12 3.276 1.007 1.931 0.000 0.000 0.000 0.963 0.790 0.923 0.000
C13 -1.028 -0.752 -0.696 0.000 0.000 0.000 0.021 0.030 0.033 0.000
C14 -1.878 -0.120 -1.586 0.000 0.000 0.000 0.057 0.014 -0.006 0.000
H15 -2.033 2.932 -0.100 0.000 0.000 0.000 -0.008 0.021 0.003 0.000
H16 -0.512 1.787 1.488 0.000 0.000 0.000 -0.036 -0.032 0.003 0.000
H17 0.570 -0.163 2.257 0.000 0.000 0.000 -1.025 0.078 0.808 0.000
H18 0.014 -1.737 1.665 0.000 0.000 0.000 0.774 -0.427 -0.391 0.000
H19 3.230 -2.338 0.323 0.000 0.000 0.000 -0.058 0.504 -0.124 0.000
H20 1.936 0.823 -0.150 0.000 0.000 0.000 1.243 1.572 -0.672 0.000
H21 3.357 -0.265 -0.217 0.000 0.000 0.000 -0.281 -0.767 0.097 0.000
H22 -0.745 -1.784 -0.859 0.000 0.000 0.000 -0.024 -0.019 -0.003 0.000
H23 -2.269 -0.644 -2.445 0.000 0.000 0.000 -0.009 -0.012 -0.007 0.000

Sum of the work: 3.049 eV. Energy above the relaxed shape: 3.840 eV

**Clc1ccc([C@H]2C[C@@H]2/C=C/[C@H]2CO2)cc1**

atom x y z dx dy dz Fx Fy Fz work
Cl1 -5.634 0.799 -2.370 -0.048 -0.017 -0.049 1.085 0.118 0.714 0.045
C2 -4.044 0.881 -1.546 0.005 -0.007 -0.021 -1.639 0.994 0.838 0.016
C3 -3.925 1.485 -0.265 0.036 0.039 -0.006 -3.982 -0.436 -0.133 0.080
C4 -2.755 1.457 0.405 -0.033 -0.043 0.032 2.985 0.657 0.553 0.055
C5 -1.577 0.976 -0.280 0.000 -0.024 -0.036 -0.615 1.138 1.367 0.038
C6 -0.205 1.067 0.351 0.036 0.013 -0.059 -1.476 -2.156 2.808 0.123
C7 -0.129 1.010 1.927 -0.037 0.042 0.031 2.953 -1.685 -5.404 0.174
C8 0.373 -0.266 1.018 0.039 -0.065 -0.021 -1.358 3.746 0.115 0.149
C9 1.801 -0.533 0.810 0.039 -0.038 -0.057 -2.071 1.878 0.990 0.104
C10 2.267 -1.744 0.757 -0.002 -0.022 0.024 0.584 -1.727 -0.185 -0.016
C11 3.681 -1.997 0.566 -0.029 -0.010 0.027 2.251 -0.973 -0.224 0.031
C12 4.367 -1.632 -0.694 -0.029 0.004 0.017 -1.259 0.413 0.147 -0.020
O13 4.572 -0.845 0.441 0.004 0.006 -0.030 -0.778 0.103 1.070 0.017
C14 -1.741 0.510 -1.561 -0.043 0.065 -0.041 2.948 -1.288 0.363 0.113
C15 -2.952 0.403 -2.178 -0.028 0.017 -0.012 0.074 1.130 2.029 0.004
H16 -4.911 1.816 0.234 -0.065 -0.019 0.012 1.836 -0.330 -0.842 0.062
H17 -2.604 1.954 1.400 0.044 0.009 0.045 -0.456 -0.716 -1.057 0.037
H18 0.491 1.708 -0.117 0.001 0.038 -0.017 0.691 0.436 -0.433 -0.012
H19 -0.962 0.802 2.444 0.023 -0.035 -0.044 -2.772 -0.474 1.757 0.062
H20 0.645 1.569 2.344 -0.042 0.017 -0.018 0.954 0.803 0.820 0.021
H21 -0.394 -1.017 1.071 -0.064 0.039 0.024 0.261 -0.593 -0.194 0.022
H22 2.399 0.373 0.813 -0.046 0.023 -0.035 0.397 -0.348 -0.170 0.010
H23 1.608 -2.617 0.790 -0.011 -0.027 0.023 0.210 0.341 0.086 0.005
H24 4.168 -2.868 1.106 0.045 -0.056 -0.004 -0.764 1.189 -0.490 0.050
H25 3.822 -1.179 -1.511 0.003 -0.023 -0.020 -0.179 0.035 0.063 0.001
H26 5.225 -2.148 -0.937 -0.046 0.043 0.086 1.590 -1.268 -0.858 0.101
H27 -0.812 0.054 -1.998 0.006 0.003 0.013 -1.112 0.633 -0.018 0.003
H28 -3.002 0.035 -3.097 0.011 0.080 0.056 -0.361 -1.621 -3.708 0.171

Sum of the work: 1.443 eV. Energy above the relaxed shape: 1.467 eV